Computed enthalpies of isomers (isolated molecules, 298.15 K)

C13H13F3OS (±3 kJ/mol)

{"isomer": "FC(F)(F)c1ccc(CC(=S)OCC2CC2)cc1", "delta_h_relative_to_the_lowest_isomer_listed_kj_per_mol": 82}
{"isomer": "C=C(C)COC(=S)Cc1ccc(C(F)(F)F)cc1", "delta_h_relative_to_the_lowest_isomer_listed_kj_per_mol": 47}
{"isomer": "C=CCCSC(=O)Cc1ccc(C(F)(F)F)cc1", "delta_h_relative_to_the_lowest_isomer_listed_kj_per_mol": 0}
{"isomer": "C=C[C@@H](OC(F)(F)F)S/C=C/c1ccc(C)cc1", "delta_h_relative_to_the_lowest_isomer_listed_kj_per_mol": 84}
{"isomer": "C=CCCC(=O)SCc1ccc(C(F)(F)F)cc1", "delta_h_relative_to_the_lowest_isomer_listed_kj_per_mol": 2}
{"isomer": "C[S@@](=O)/C(=C/c1ccc(C(F)(F)F)cc1)C1CC1", "delta_h_relative_to_the_lowest_isomer_listed_kj_per_mol": 160}
{"isomer": "C=CO[C@@H](/C=C/c1ccc(C(F)(F)F)cc1)SC", "delta_h_relative_to_the_lowest_isomer_listed_kj_per_mol": 111}
{"isomer": "C=C[C@@H](Cc1ccccc1)S/C=C\\OC(F)(F)F", "delta_h_relative_to_the_lowest_isomer_listed_kj_per_mol": 100}
{"isomer": "C=C[C@@H](CO)S/C=C/c1ccc(C(F)(F)F)cc1", "delta_h_relative_to_the_lowest_isomer_listed_kj_per_mol": 87}
{"isomer": "C=C(C)CC(=S)OCc1ccc(C(F)(F)F)cc1", "delta_h_relative_to_the_lowest_isomer_listed_kj_per_mol": 50}
{"isomer": "C[S@@](=O)/C=C(\\c1ccc(C(F)(F)F)cc1)C1CC1", "delta_h_relative_to_the_lowest_isomer_listed_kj_per_mol": 173}
{"isomer": "C=C[C@@H](S/C=C\\CO)c1ccc(C(F)(F)F)cc1", "delta_h_relative_to_the_lowest_isomer_listed_kj_per_mol": 106}

C7H8O2 (±0.8 kJ/mol)

{"isomer": "C#CC/C=C(/O)CC=O", "delta_h_relative_to_the_lowest_isomer_listed_kj_per_mol": 11}
{"isomer": "C#CC/C=C(\\O)CC=O", "delta_h_relative_to_the_lowest_isomer_listed_kj_per_mol": 0}

C13H14O (±1 kJ/mol)

{"isomer": "C=C(C)c1cccc(/C=C\\C(C)=O)c1", "delta_h_relative_to_the_lowest_isomer_listed_kj_per_mol": 19}
{"isomer": "C=C(C)c1cccc(/C=C/C(C)=O)c1", "delta_h_relative_to_the_lowest_isomer_listed_kj_per_mol": 0}

C5H11O4PS (±2 kJ/mol)

{"isomer": "COP(=O)(OC)O/C=C\\SC", "delta_h_relative_to_the_lowest_isomer_listed_kj_per_mol": 187}
{"isomer": "CS[C@@H]1CO[C@@H](P(=O)(O)O)C1", "delta_h_relative_to_the_lowest_isomer_listed_kj_per_mol": 131}
{"isomer": "COP(=O)(CC(=O)CS)OC", "delta_h_relative_to_the_lowest_isomer_listed_kj_per_mol": 177}
{"isomer": "O=P(O)(O)O[C@@H]1CCC[C@@H]1S", "delta_h_relative_to_the_lowest_isomer_listed_kj_per_mol": 0}
{"isomer": "CSC/C=C/COP(=O)(O)O", "delta_h_relative_to_the_lowest_isomer_listed_kj_per_mol": 72}